Calculated bond lengths and angles (isolated molecules, atoms numbered as in the SMILES, hydrogens last)

O[C@@H](F)C[C@@H]1[C@@H](O)CC[C@@H]1Cl:

| bond | length (Å) |
| --- | --- |
| O1-C2 | 1.371 |
| C2-F3 | 1.401 |
| C2-C4 | 1.521 |
| C4-C5 | 1.520 |
| C5-C6 | 1.535 |
| C6-O7 | 1.436 |
| C6-C8 | 1.541 |
| C8-C9 | 1.533 |
| C9-C10 | 1.521 |
| C10-Cl11 | 1.803 |
| C10-C5 | 1.525 |

| angle | value (degrees) |
| --- | --- |
| O1-C2-F3 | 109.2 |
| O1-C2-C4 | 115.3 |
| F3-C2-C4 | 107.8 |
| C2-C4-C5 | 114.7 |
| C4-C5-C6 | 116.8 |
| C4-C5-C10 | 116.2 |
| C6-C5-C10 | 104.6 |
| C5-C6-O7 | 106.6 |
| C5-C6-C8 | 106.0 |
| O7-C6-C8 | 112.8 |
| C6-C8-C9 | 105.6 |
| C8-C9-C10 | 103.5 |
| C9-C10-Cl11 | 109.4 |
| C9-C10-C5 | 102.9 |

O[C@@H](F)C[C@H]1[C@@H](O)CC[C@@H]1Cl:

| bond | length (Å) |
| --- | --- |
| O1-C2 | 1.390 |
| C2-F3 | 1.386 |
| C2-C4 | 1.508 |
| C4-C5 | 1.520 |
| C5-C6 | 1.538 |
| C6-O7 | 1.421 |
| C6-C8 | 1.538 |
| C8-C9 | 1.542 |
| C9-C10 | 1.520 |
| C10-Cl11 | 1.788 |
| C10-C5 | 1.523 |

| angle | value (degrees) |
| --- | --- |
| O1-C2-F3 | 108.7 |
| O1-C2-C4 | 109.7 |
| F3-C2-C4 | 110.0 |
| C2-C4-C5 | 114.9 |
| C4-C5-C6 | 117.2 |
| C4-C5-C10 | 113.0 |
| C6-C5-C10 | 101.4 |
| C5-C6-O7 | 111.7 |
| C5-C6-C8 | 104.6 |
| O7-C6-C8 | 107.6 |
| C6-C8-C9 | 106.7 |
| C8-C9-C10 | 103.7 |
| C9-C10-Cl11 | 112.8 |
| C9-C10-C5 | 104.0 |